Reaction enthalpies from bond strengths (calculated, gas phase, 298.15 K, bond dissociation enthalpies in kJ/mol, ±2 kJ/mol)

COCC(C)(C)F + Br → CBr + COCC(C)F: ΔH 43 kJ/mol
  broken: C-C in COCC(C)(C)F 384, Br-H in Br 365
  formed: C-Br in CBr 294, C-H in COCC(C)F 412

C#CCCC(C)C(C)C + ClCl → C#CCCC(CCl)C(C)C + Cl: ΔH -124 kJ/mol
  broken: C-H in C#CCCC(C)C(C)C 423, Cl-Cl in ClCl 242
  formed: C-Cl in C#CCCC(CCl)C(C)C 358, H-Cl in Cl 431